Calculated geometry (gas phase, Å, at the energy minimum)

31
C15H15N
C -0.2565 1.2129 -0.2799
H 1.3232 -0.9454 0.3047
H -3.2871 -2.6218 -1.3356
C -0.9511 -1.8517 1.6307
C -1.3081 -0.8254 0.7583
C 2.6747 1.7600 1.4657
H 3.2775 2.0924 2.2982
N -1.0635 2.0880 -0.8906
H -1.1390 -3.9299 2.1290
C -2.2678 -3.4286 0.3731
C 1.4360 1.4995 -1.9428
H -0.0318 0.5705 1.7501
C -0.7998 0.5822 0.9760
C -0.6340 2.6684 -2.0149
C -2.1541 -1.1185 -0.3126
H 2.6138 -0.5225 -0.7854
H -1.3179 3.3688 -2.4767
H -0.2942 -1.6344 2.4641
C -2.6309 -2.4099 -0.5030
H 0.9084 2.9098 -3.4887
H 2.0618 2.4982 0.9658
C 0.6055 2.4123 -2.5792
H -2.6386 -4.4327 0.2234
C 2.6936 0.4860 1.0776
H -2.4388 -0.3275 -0.9944
C 1.0135 0.8762 -0.7757
C -1.4267 -3.1460 1.4424
C 1.9080 -0.0999 -0.0655
H 3.3259 -0.2162 1.6102
H 2.4129 1.2683 -2.3485
H -1.6148 1.2168 1.3239

Structure: C=CCc1cccnc1Cc1ccccc1